Calculated vibrations of C#CCC#CCCC=C, C9H10 (gas phase, harmonic):

Harmonic vibrations (cm^-1): 12, 39, 78, 107, 148, 212, 274, 309, 330, 365, 400, 479, 567, 649, 658, 670, 747, 830, 908, 936, 937, 949, 1008, 1023, 1042, 1143, 1164, 1217, 1248, 1269, 1320, 1345, 1356, 1368, 1461, 1472, 1486, 1490, 1695, 2184, 2322, 3036, 3045, 3048, 3084, 3085, 3093, 3141, 3157, 3235, 3466
Zero-point energy: 410 kJ/mol
Entropy at 298.15 K (vibrations below 60 cm^-1 counted as 60): 423.6 J/(mol K)
Rotational constants (GHz): 2.466, 0.764, 0.610